## Conformers, calculated (isolated molecules, atoms numbered as in the SMILES, hydrogens last, ±0.004 eV)

### CO/C(CCF)=N\O

{"conformer": "1", "shape": "C1-O2-C3-C4 143°; O2-C3-C4-C5 -56°; C3-C4-C5-F6 -60°; C3-N7-O8-H16 180°", "energy_above_the_lowest_ev": 0.000}
{"conformer": "2", "shape": "C1-O2-C3-C4 148°; O2-C3-C4-C5 63°; C3-C4-C5-F6 -177°; C3-N7-O8-H16 -180°", "energy_above_the_lowest_ev": 0.025}
{"conformer": "3", "shape": "C1-O2-C3-C4 140°; O2-C3-C4-C5 -91°; C3-C4-C5-F6 58°; C3-N7-O8-H16 -179°", "energy_above_the_lowest_ev": 0.056}
{"conformer": "4", "shape": "C1-O2-C3-C4 28°; O2-C3-C4-C5 77°; C3-C4-C5-F6 -68°; C3-N7-O8-H16 1°", "energy_above_the_lowest_ev": 0.058}
{"conformer": "5", "shape": "C1-O2-C3-C4 16°; O2-C3-C4-C5 86°; C3-C4-C5-F6 -66°; C3-N7-O8-H16 179°", "energy_above_the_lowest_ev": 0.067}

### CO/C(CN(C)C)=N\O

{"conformer": "1", "shape": "C1-O2-C3-C4 20°; O2-C3-C4-N5 62°; C3-C4-N5-C6 -171°; C3-N8-O9-H21 1°", "energy_above_the_lowest_ev": 0.000}
{"conformer": "2", "shape": "C1-O2-C3-C4 -16°; O2-C3-C4-N5 -63°; C3-C4-N5-C6 172°; C3-N8-O9-H21 180°", "energy_above_the_lowest_ev": 0.005}
{"conformer": "3", "shape": "C1-O2-C3-C4 140°; O2-C3-C4-N5 -69°; C3-C4-N5-C6 -72°; C3-N8-O9-H21 -178°", "energy_above_the_lowest_ev": 0.060}
{"conformer": "4", "shape": "C1-O2-C3-C4 -144°; O2-C3-C4-N5 80°; C3-C4-N5-C6 -64°; C3-N8-O9-H21 179°", "energy_above_the_lowest_ev": 0.078}
{"conformer": "5", "shape": "C1-O2-C3-C4 -141°; O2-C3-C4-N5 62°; C3-C4-N5-C6 -88°; C3-N8-O9-H21 179°", "energy_above_the_lowest_ev": 0.118}

### CO/C(CSC)=N/O

{"conformer": "1", "shape": "C1-O2-C3-C4 -177°; O2-C3-C4-S5 78°; C3-C4-S5-C6 67°; C3-N7-O8-H17 -177°", "energy_above_the_lowest_ev": 0.000}
{"conformer": "2", "shape": "C1-O2-C3-C4 178°; O2-C3-C4-S5 -90°; C3-C4-S5-C6 74°; C3-N7-O8-H17 -179°", "energy_above_the_lowest_ev": 0.028}
{"conformer": "3", "shape": "C1-O2-C3-C4 -177°; O2-C3-C4-S5 87°; C3-C4-S5-C6 -179°; C3-N7-O8-H17 179°", "energy_above_the_lowest_ev": 0.096}
{"conformer": "4", "shape": "C1-O2-C3-C4 -179°; O2-C3-C4-S5 -112°; C3-C4-S5-C6 54°; C3-N7-O8-H17 -47°", "energy_above_the_lowest_ev": 0.157}
{"conformer": "5", "shape": "C1-O2-C3-C4 30°; O2-C3-C4-S5 67°; C3-C4-S5-C6 59°; C3-N7-O8-H17 -178°", "energy_above_the_lowest_ev": 0.249}

### CO/C(CSC)=N\O

{"conformer": "1", "shape": "C1-O2-C3-C4 -137°; O2-C3-C4-S5 76°; C3-C4-S5-C6 73°; C3-N7-O8-H17 177°", "energy_above_the_lowest_ev": 0.000}
{"conformer": "2", "shape": "C1-O2-C3-C4 -141°; O2-C3-C4-S5 65°; C3-C4-S5-C6 -87°; C3-N7-O8-H17 179°", "energy_above_the_lowest_ev": 0.038}
{"conformer": "3", "shape": "C1-O2-C3-C4 142°; O2-C3-C4-S5 -73°; C3-C4-S5-C6 173°; C3-N7-O8-H17 -179°", "energy_above_the_lowest_ev": 0.105}
{"conformer": "4", "shape": "C1-O2-C3-C4 22°; O2-C3-C4-S5 69°; C3-C4-S5-C6 -174°; C3-N7-O8-H17 180°", "energy_above_the_lowest_ev": 0.106}
{"conformer": "5", "shape": "C1-O2-C3-C4 -20°; O2-C3-C4-S5 180°; C3-C4-S5-C6 69°; C3-N7-O8-H17 -178°", "energy_above_the_lowest_ev": 0.177}

### CO/C(Cc1ccccc1)=N\O

{"conformer": "1", "shape": "C1-O2-C3-C4 -139°; O2-C3-C4-C5 69°; C3-C4-C5-C6 85°; C3-N11-O12-H23 179°", "energy_above_the_lowest_ev": 0.000}
{"conformer": "2", "shape": "C1-O2-C3-C4 18°; O2-C3-C4-C5 66°; C3-C4-C5-C6 -144°; C3-N11-O12-H23 179°", "energy_above_the_lowest_ev": 0.013}
{"conformer": "3", "shape": "C1-O2-C3-C4 19°; O2-C3-C4-C5 64°; C3-C4-C5-C6 -146°; C3-N11-O12-H23 1°", "energy_above_the_lowest_ev": 0.019}
{"conformer": "4", "shape": "C1-O2-C3-C4 156°; O2-C3-C4-C5 67°; C3-C4-C5-C6 -110°; C3-N11-O12-H23 -180°", "energy_above_the_lowest_ev": 0.037}

### CO/C(Cc1ccncc1)=N/O

{"conformer": "1", "shape": "C1-O2-C3-C4 -177°; O2-C3-C4-C5 81°; C3-C4-C5-C6 68°; C3-N11-O12-H22 -176°", "energy_above_the_lowest_ev": 0.000}
{"conformer": "2", "shape": "C1-O2-C3-C4 -177°; O2-C3-C4-C5 85°; C3-C4-C5-C6 -87°; C3-N11-O12-H22 -177°", "energy_above_the_lowest_ev": 0.000}
{"conformer": "3", "shape": "C1-O2-C3-C4 180°; O2-C3-C4-C5 1°; C3-C4-C5-C6 90°; C3-N11-O12-H22 180°", "energy_above_the_lowest_ev": 0.065}